Effects of one substituent, computed (gas phase):

Length of the C-C bond

substituent	molecule	length of the C-C bond (Å)
methylthio	CSC(=O)Cc1ccc(Cl)cc1	1.517
carboxy	O=C(O)C(=O)Cc1ccc(Cl)cc1	1.501
hydroxy	O=C(O)Cc1ccc(Cl)cc1	1.507
aminomethyl	NCC(=O)Cc1ccc(Cl)cc1	1.518
fluoro	O=C(F)Cc1ccc(Cl)cc1	1.501
vinyl	C=CC(=O)Cc1ccc(Cl)cc1	1.518
dimethylphosphino	CP(C)C(=O)Cc1ccc(Cl)cc1	1.522
methoxycarbonyl	COC(=O)C(=O)Cc1ccc(Cl)cc1	1.510
tert-butyl	CC(C)(C)C(=O)Cc1ccc(Cl)cc1	1.523
phenoxy	O=C(Cc1ccc(Cl)cc1)Oc1ccccc1	1.509
bromo	O=C(Br)Cc1ccc(Cl)cc1	1.510
H	O=CCc1ccc(Cl)cc1	1.510
methoxy	COC(=O)Cc1ccc(Cl)cc1	1.509

Length of the C-S bond

substituent	molecule	length of the C-S bond (Å)
acetamido	CC(=O)Nc1cccc(S(=O)(=O)NCC2CC2)c1	1.769
chloro	O=S(=O)(NCC1CC1)c1cccc(Cl)c1	1.769
vinyl	C=Cc1cccc(S(=O)(=O)NCC2CC2)c1	1.767
amino	Nc1cccc(S(=O)(=O)NCC2CC2)c1	1.767
hydroxy	O=S(=O)(NCC1CC1)c1cccc(O)c1	1.768
tert-butyl	CC(C)(C)c1cccc(S(=O)(=O)NCC2CC2)c1	1.765
methoxycarbonyl	COC(=O)c1cccc(S(=O)(=O)NCC2CC2)c1	1.768
hydroxymethyl	O=S(=O)(NCC1CC1)c1cccc(CO)c1	1.767
nitro	O=[N+]([O-])c1cccc(S(=O)(=O)NCC2CC2)c1	1.771
methylthio	CSc1cccc(S(=O)(=O)NCC2CC2)c1	1.768
dimethylamino	CN(C)c1cccc(S(=O)(=O)NCC2CC2)c1	1.767
acetyl	CC(=O)c1cccc(S(=O)(=O)NCC2CC2)c1	1.767
mercapto	O=S(=O)(NCC1CC1)c1cccc(S)c1	1.768
methylsulfonyl	CS(=O)(=O)c1cccc(S(=O)(=O)NCC2CC2)c1	1.771
H	O=S(=O)(NCC1CC1)c1ccccc1	1.766
methoxy	COc1cccc(S(=O)(=O)NCC2CC2)c1	1.767
ethynyl	C#Cc1cccc(S(=O)(=O)NCC2CC2)c1	1.768
carbamoyl	NC(=O)c1cccc(S(=O)(=O)NCC2CC2)c1	1.767
fluoro	O=S(=O)(NCC1CC1)c1cccc(F)c1	1.769
ethyl	CCc1cccc(S(=O)(=O)NCC2CC2)c1	1.765
aminomethyl	NCc1cccc(S(=O)(=O)NCC2CC2)c1	1.765
acetoxy	CC(=O)Oc1cccc(S(=O)(=O)NCC2CC2)c1	1.767
methyl	Cc1cccc(S(=O)(=O)NCC2CC2)c1	1.766
cyclopropyl	O=S(=O)(NCC1CC1)c1cccc(C2CC2)c1	1.766
isopropyl	CC(C)c1cccc(S(=O)(=O)NCC2CC2)c1	1.766
carboxy	O=C(O)c1cccc(S(=O)(=O)NCC2CC2)c1	1.769
cyano	N#Cc1cccc(S(=O)(=O)NCC2CC2)c1	1.771
trifluoromethyl	O=S(=O)(NCC1CC1)c1cccc(C(F)(F)F)c1	1.770
formyl	O=Cc1cccc(S(=O)(=O)NCC2CC2)c1	1.768
bromo	O=S(=O)(NCC1CC1)c1cccc(Br)c1	1.769

Length of the C:C bond

substituent	molecule	length of the C:C bond (Å)
vinyl	C=Cc1cocn1	1.355
methoxycarbonyl	COC(=O)c1cocn1	1.354
fluoro	Fc1cocn1	1.349
cyano	N#Cc1cocn1	1.355
acetamido	CC(=O)Nc1cocn1	1.354
dimethylamino	CN(C)c1cocn1	1.360
carboxy	O=C(O)c1cocn1	1.351
methyl	Cc1cocn1	1.350
bromo	Brc1cocn1	1.350
phenyl	c1ccc(-c2cocn2)cc1	1.356
acetoxy	CC(=O)Oc1cocn1	1.354
trifluoromethyl	FC(F)(F)c1cocn1	1.349
cyclopropyl	c1nc(C2CC2)co1	1.352
amino	Nc1cocn1	1.355
hydroxymethyl	OCc1cocn1	1.349
chloro	Clc1cocn1	1.350
ethynyl	C#Cc1cocn1	1.356
hydroxy	Oc1cocn1	1.352
methoxy	COc1cocn1	1.355
benzyl	c1ccc(Cc2cocn2)cc1	1.351
aminomethyl	NCc1cocn1	1.351
isopropyl	CC(C)c1cocn1	1.351
ethyl	CCc1cocn1	1.351
formyl	O=Cc1cocn1	1.356
H	c1cocn1	1.349
methylthio	CSc1cocn1	1.353
tert-butyl	CC(C)(C)c1cocn1	1.352
nitro	O=[N+]([O-])c1cocn1	1.351
carbamoyl	NC(=O)c1cocn1	1.351
acetyl	CC(=O)c1cocn1	1.355